Conformers, computed (gas phase, atoms numbered as in the SMILES, hydrogens last, from a machine-learned potential, ±0.4 kJ/mol)

NCc1cccc(S)c1CC(=O)Cl:

conformer	shape	relative energy (kJ/mol)
1	H14-N1-C2-C3 -62°; N1-C2-C3-C4 122°; C6-C7-S8-H21 -124°; C7-C9-C10-C11 -86°; C9-C10-C11-O12 21°	0.00
2	H14-N1-C2-C3 178°; N1-C2-C3-C4 -112°; C6-C7-S8-H21 1°; C7-C9-C10-C11 -91°; C9-C10-C11-O12 -8°	5.06
3	H14-N1-C2-C3 178°; N1-C2-C3-C4 -111°; C6-C7-S8-H21 -149°; C7-C9-C10-C11 -76°; C9-C10-C11-O12 111°	6.92
4	H14-N1-C2-C3 177°; N1-C2-C3-C4 -114°; C6-C7-S8-H21 0°; C7-C9-C10-C11 -75°; C9-C10-C11-O12 140°	7.70

NCc1cccc(S[C@H]2CCC[C@H]3CCCC[C@H]32)c1:

conformer	shape	relative energy (kJ/mol)
1	H20-N1-C2-C3 -59°; N1-C2-C3-C4 -94°; C6-C7-S8-C9 -59°; C7-S8-C9-C10 -179°	0.00
2	H20-N1-C2-C3 177°; N1-C2-C3-C4 -47°; C6-C7-S8-C9 -38°; C7-S8-C9-C10 178°	1.55
3	H20-N1-C2-C3 67°; N1-C2-C3-C4 -144°; C6-C7-S8-C9 -174°; C7-S8-C9-C10 73°	2.57
4	H20-N1-C2-C3 -57°; N1-C2-C3-C4 94°; C6-C7-S8-C9 73°; C7-S8-C9-C10 69°	2.62
5	H20-N1-C2-C3 -50°; N1-C2-C3-C4 -33°; C6-C7-S8-C9 126°; C7-S8-C9-C10 -179°	3.10

NCc1cccc(S[C@H]2CCC[C@@H]3CCCC[C@@H]32)c1:

conformer	shape	relative energy (kJ/mol)
1	H20-N1-C2-C3 58°; N1-C2-C3-C4 88°; C6-C7-S8-C9 93°; C7-S8-C9-C10 -62°; S8 on C9 equatorial; C14 on C13 axial; C17 on C18 equatorial; C12 on C13 equatorial; C9 on C18 axial	0.00
2	H20-N1-C2-C3 59°; N1-C2-C3-C4 91°; C6-C7-S8-C9 -89°; C7-S8-C9-C10 -63°; S8 on C9 equatorial; C14 on C13 axial; C17 on C18 equatorial; C12 on C13 equatorial; C9 on C18 axial	0.13
3	H20-N1-C2-C3 -66°; N1-C2-C3-C4 -38°; C6-C7-S8-C9 -60°; C7-S8-C9-C10 146°; S8 on C9 equatorial; C14 on C13 axial; C17 on C18 equatorial; C12 on C13 equatorial; C9 on C18 axial	0.34
4	H20-N1-C2-C3 65°; N1-C2-C3-C4 165°; C6-C7-S8-C9 95°; C7-S8-C9-C10 -62°; S8 on C9 equatorial; C14 on C13 axial; C17 on C18 equatorial; C12 on C13 equatorial; C9 on C18 axial	1.57
5	H20-N1-C2-C3 176°; N1-C2-C3-C4 -41°; C6-C7-S8-C9 -96°; C7-S8-C9-C10 -62°	21.61

NCc1cccc2c1[C@H](N)[C@H](Cl)[C@@]2(NN)C(=O)Oc1cnco1:

conformer	shape	relative energy (kJ/mol)
1	H24-N1-C2-C3 61°; N1-C2-C3-C4 -105°; C8-C9-N10-H32 -179°; C11-C13-N14-N15 -65°; C13-N14-N15-H36 -86°; hydrogen bond N10-H···N1 2.20 Å; hydrogen bond N15-H···N10 2.08 Å	0.00
2	H24-N1-C2-C3 -65°; N1-C2-C3-C4 -96°; C8-C9-N10-H32 -63°; C11-C13-N14-N15 90°; C13-N14-N15-H36 107°	1.76
3	H24-N1-C2-C3 61°; N1-C2-C3-C4 -105°; C8-C9-N10-H32 60°; C11-C13-N14-N15 -69°; C13-N14-N15-H36 -39°; hydrogen bond N10-H···N1 2.18 Å	6.96
4	H24-N1-C2-C3 180°; N1-C2-C3-C4 -110°; C8-C9-N10-H32 -56°; C11-C13-N14-N15 -177°; C13-N14-N15-H36 76°	9.94
5	H24-N1-C2-C3 -62°; N1-C2-C3-C4 119°; C8-C9-N10-H32 177°; C11-C13-N14-N15 -59°; C13-N14-N15-H36 -87°; hydrogen bond N15-H···N10 2.11 Å	14.12